Oxime formation with NO by substituent (computed, gas phase, 298.15 K, from a machine-learned potential, ±0.6 kcal/mol)

| substituent | molecule | product | reaction enthalpy (kcal/mol) |
| --- | --- | --- | --- |
| trifluoromethoxy | [N-]=[N+]=CC(=O)COC(F)(F)F | [N-]=[N+]=CC(COC(F)(F)F)=NO + O | -10.8 |
| 4-methylphenyl | Cc1ccc(CC(=O)C=[N+]=[N-])cc1 | Cc1ccc(CC(C=[N+]=[N-])=NO)cc1 + O | -8.4 |
| carboxy | [N-]=[N+]=CC(=O)CC(=O)O | [N-]=[N+]=CC(CC(=O)O)=NO + O | -8.4 |
| methoxymethyl | COCCC(=O)C=[N+]=[N-] | COCCC(C=[N+]=[N-])=NO + O | -7.9 |
| fluoromethyl | [N-]=[N+]=CC(=O)CCF | [N-]=[N+]=CC(CCF)=NO + O | -7.8 |
| propynyl | CC#CCC(=O)C=[N+]=[N-] | CC#CCC(C=[N+]=[N-])=NO + O | -7.3 |
| methylsulfinyl | CS(=O)CC(=O)C=[N+]=[N-] | CS(=O)CC(C=[N+]=[N-])=NO + O | -7.0 |
| cyano | N#CCC(=O)C=[N+]=[N-] | N#CCC(C=[N+]=[N-])=NO + O | -3.7 |